Calculated bond lengths and angles (isolated molecules, atoms numbered as in the SMILES, hydrogens last):

**CC[C@@H]1[C@@H](Cn2cc(C)nn2)CC[C@H]2CCC[C@@H]21**

bond     length (Å)
C1-C2    1.524
C2-C3    1.532
C3-C4    1.544
C4-C5    1.531
C5-N6    1.449
N6:C7    1.351
C7:C8    1.374
C8-C9    1.488
C8:N10   1.361
N10:N11  1.306
C4-C12   1.534
C12-C13  1.529
C13-C14  1.517
C14-C15  1.528
C15-C16  1.551
C16-C17  1.545
C17-C18  1.527
C18-C3   1.532
N11:N6   1.338
C18-C14  1.528

angle      value (degrees)
C1-C2-C3   114.0
C2-C3-C4   112.3
C2-C3-C18  113.2
C4-C3-C18  108.7
C3-C4-C5   110.2
C3-C4-C12  112.4
C5-C4-C12  111.9
C4-C5-N6   112.0
C5-N6-C7   129.1
C5-N6-N11  120.1
C7-N6-N11  110.6
N6-C7-C8   104.7
C7-C8-C9   130.1
C7-C8-N10  107.9

**CC[C@@H]1[C@H](Cn2cc(C)nn2)CC[C@@H]2CCC[C@@H]21**

bond     length (Å)
C1-C2    1.524
C2-C3    1.529
C3-C4    1.550
C4-C5    1.531
C5-N6    1.451
N6:C7    1.351
C7:C8    1.374
C8-C9    1.489
C8:N10   1.361
N10:N11  1.306
C4-C12   1.539
C12-C13  1.522
C13-C14  1.531
C14-C15  1.543
C15-C16  1.529
C16-C17  1.526
C17-C18  1.535
C18-C3   1.529
N11:N6   1.338
C18-C14  1.558

angle      value (degrees)
C1-C2-C3   113.4
C2-C3-C4   114.3
C2-C3-C18  112.1
C4-C3-C18  113.5
C3-C4-C5   114.0
C3-C4-C12  111.6
C5-C4-C12  110.1
C4-C5-N6   111.1
C5-N6-C7   128.9
C5-N6-N11  120.3
C7-N6-N11  110.6
N6-C7-C8   104.7
C7-C8-C9   130.2
C7-C8-N10  107.8